Isomers (computed, gas phase, 298.15 K, machine-learned potential, ±0.6 kcal/mol)

C12H17NO3

isomer: enthalpy above the lowest of these (kcal/mol)
- COc1ccc([C@H](CCN)OC(C)=O)cc1: 2.8
- COc1ccc(C[C@H](CN)OC(C)=O)cc1: 1.4
- COC[C@H](Cc1ccc(N)cc1)OC(C)=O: 0.0

C5H3F3OS

- C#CC(=S)COC(F)(F)F: 51.1
- C#CCC(=S)OC(F)(F)F: 46.2
- FC(F)(F)c1ccc(S)o1: 11.3
- FC(F)(F)c1ccoc1S: 11.1
- FC(F)(F)c1cocc1S: 10.9
- 2-trifluoromethoxythiophene (FC(F)(F)Oc1cccs1): 5.6
- Oc1ccc(C(F)(F)F)s1: 2.9
- FC(F)(F)Oc1ccsc1: 1.5
- Oc1cscc1C(F)(F)F: 0.0